**Computed tautomeric equilibria (gas phase, 298.15 K, ±2 kJ/mol)**

tautomer A: tautomer B | ΔH (A to B) (kJ/mol) | ΔG (A to B) (kJ/mol) | B at equilibrium (%)
- CC(=O)ON1CCC(C)C1: C=C(O)ON1CCC(C)C1 | 92.8 | 95.7 | <1
- CC(=O)ON1CCC(C2CC2)C1: C=C(O)ON1CCC(C2CC2)C1 | 92.0 | 96.2 | <1
- CC(=O)ON1CCC(CO)C1: C=C(O)ON1CCC(CO)C1 | 103.9 | 105.4 | <1